Heats of reaction (computed, isolated molecules, 298.15 K, ±0.03 eV):

{"reaction": "O=[N+]([O-])c1cc(F)ccc1C1CN1C1CC1 + O ⇌ Fc1ccc(C2CN2C2CC2)cc1 + O[N+](=O)[O-]", "type": "reverse of the nitration of the aromatic ring with nitric acid", "heat_of_reaction_ev": 1.162, "gibbs_energy_of_reaction_ev": 1.092}
{"reaction": "CCCN1CC1c1ccc(F)cc1 ⇌ Fc1ccc(C2CN2C2CC2)cc1 + [H][H]", "type": "reverse of the opening of the three-membered ring with hydrogen", "heat_of_reaction_ev": 1.594, "gibbs_energy_of_reaction_ev": 1.250}
{"reaction": "CC(C)N1CC1c1ccc(F)cc1 ⇌ Fc1ccc(C2CN2C2CC2)cc1 + [H][H]", "type": "reverse of the opening of the three-membered ring with hydrogen", "heat_of_reaction_ev": 1.756, "gibbs_energy_of_reaction_ev": 1.407}
{"reaction": "Fc1ccc(C2CN2C2CC2)c(Cl)c1 + Cl ⇌ Fc1ccc(C2CN2C2CC2)cc1 + ClCl", "type": "reverse of the chlorination of the aromatic ring", "heat_of_reaction_ev": 1.251, "gibbs_energy_of_reaction_ev": 1.223}
{"reaction": "COC(=O)c1ccncc1N + 2 O ⇌ COC(=O)c1ccncc1[N+](=O)[O-] + 3 [H][H]", "type": "reverse of the reduction of the nitro group with hydrogen", "heat_of_reaction_ev": 5.242, "gibbs_energy_of_reaction_ev": 5.088}
{"reaction": "COC=O + Cc1ccncc1[N+](=O)[O-] ⇌ COC(=O)c1ccncc1[N+](=O)[O-] + C", "type": "reverse of the exchange of groups with methane", "heat_of_reaction_ev": -0.128, "gibbs_energy_of_reaction_ev": -0.037}
{"reaction": "COC(=O)c1cc([N+](=O)[O-])ncc1[N+](=O)[O-] + O ⇌ COC(=O)c1ccncc1[N+](=O)[O-] + O[N+](=O)[O-]", "type": "reverse of the nitration of the aromatic ring with nitric acid", "heat_of_reaction_ev": 1.081, "gibbs_energy_of_reaction_ev": 1.025}
{"reaction": "CO + O=C(O)c1ccncc1[N+](=O)[O-] ⇌ COC(=O)c1ccncc1[N+](=O)[O-] + O", "type": "reverse of the hydrolysis of the C(=O)-O bond", "heat_of_reaction_ev": -0.273, "gibbs_energy_of_reaction_ev": -0.225}
{"reaction": "CC[SiH3] + ON=Cc1ccc(C(F)(F)F)cc1 ⇌ ON=C(C[SiH3])c1ccc(C(F)(F)F)cc1 + C", "type": "reverse of the exchange of groups with methane", "heat_of_reaction_ev": -0.368, "gibbs_energy_of_reaction_ev": -0.245}
{"reaction": "ON=C(C[SiH3])c1ccc(C(F)(F)F)cc1Cl + Cl ⇌ ON=C(C[SiH3])c1ccc(C(F)(F)F)cc1 + ClCl", "type": "reverse of the chlorination of the aromatic ring", "heat_of_reaction_ev": 1.140, "gibbs_energy_of_reaction_ev": 1.115}
{"reaction": "O=[N+]([O-])c1cc(C(C[SiH3])=NO)ccc1C(F)(F)F + O ⇌ ON=C(C[SiH3])c1ccc(C(F)(F)F)cc1 + O[N+](=O)[O-]", "type": "reverse of the nitration of the aromatic ring with nitric acid", "heat_of_reaction_ev": 0.958, "gibbs_energy_of_reaction_ev": 0.873}
{"reaction": "O=[N+]([O-])c1cc(C(F)(F)F)ccc1C(C[SiH3])=NO + O ⇌ ON=C(C[SiH3])c1ccc(C(F)(F)F)cc1 + O[N+](=O)[O-]", "type": "reverse of the nitration of the aromatic ring with nitric acid", "heat_of_reaction_ev": 1.046, "gibbs_energy_of_reaction_ev": 0.960}
{"reaction": "O=C(O)CC(CS)c1ccc(Cl)cc1 + O ⇌ O=CCC(CS)c1ccc(Cl)cc1 + OO", "type": "reverse of the oxidation of the C(=O)-H group with hydrogen peroxide", "heat_of_reaction_ev": 3.865, "gibbs_energy_of_reaction_ev": 3.792}
{"reaction": "O=CCC(CS)c1ccc(Cl)cc1[N+](=O)[O-] + O ⇌ O=CCC(CS)c1ccc(Cl)cc1 + O[N+](=O)[O-]", "type": "reverse of the nitration of the aromatic ring with nitric acid", "heat_of_reaction_ev": 1.134, "gibbs_energy_of_reaction_ev": 1.049}
{"reaction": "O=CCC(CS)c1ccc(Cl)cc1Cl + Cl ⇌ O=CCC(CS)c1ccc(Cl)cc1 + ClCl", "type": "reverse of the chlorination of the aromatic ring", "heat_of_reaction_ev": 1.217, "gibbs_energy_of_reaction_ev": 1.173}
{"reaction": "O=CCC(CS)c1ccc(Cl)c(Cl)c1 + Cl ⇌ O=CCC(CS)c1ccc(Cl)cc1 + ClCl", "type": "reverse of the chlorination of the aromatic ring", "heat_of_reaction_ev": 1.197, "gibbs_energy_of_reaction_ev": 1.150}
{"reaction": "O=[N+]([O-])c1nccc(Br)c1Br + O ⇌ Brc1ccncc1Br + O[N+](=O)[O-]", "type": "reverse of the nitration of the aromatic ring with nitric acid", "heat_of_reaction_ev": 0.977, "gibbs_energy_of_reaction_ev": 0.927}
{"reaction": "Clc1nccc(Br)c1Br + Cl ⇌ Brc1ccncc1Br + ClCl", "type": "reverse of the chlorination of the aromatic ring", "heat_of_reaction_ev": 1.212, "gibbs_energy_of_reaction_ev": 1.186}
{"reaction": "Clc1cncc(Br)c1Br + Cl ⇌ Brc1ccncc1Br + ClCl", "type": "reverse of the chlorination of the aromatic ring", "heat_of_reaction_ev": 1.134, "gibbs_energy_of_reaction_ev": 1.110}
{"reaction": "Clc1ccncc1Br + Br ⇌ Brc1ccncc1Br + Cl", "type": "reverse of the exchange of bromine for chlorine", "heat_of_reaction_ev": -0.041, "gibbs_energy_of_reaction_ev": -0.040}
{"reaction": "COC(=O)CSSCc1ccc([N+](=O)[O-])cc1Cl + Cl ⇌ COC(=O)CSSCc1ccc([N+](=O)[O-])cc1 + ClCl", "type": "reverse of the chlorination of the aromatic ring", "heat_of_reaction_ev": 1.245, "gibbs_energy_of_reaction_ev": 1.208}
{"reaction": "CO + O=C(O)CSSCc1ccc([N+](=O)[O-])cc1 ⇌ COC(=O)CSSCc1ccc([N+](=O)[O-])cc1 + O", "type": "reverse of the hydrolysis of the C(=O)-O bond", "heat_of_reaction_ev": -0.234, "gibbs_energy_of_reaction_ev": -0.168}
{"reaction": "COC(=O)CSSCc1ccc(N)cc1 + 2 O ⇌ COC(=O)CSSCc1ccc([N+](=O)[O-])cc1 + 3 [H][H]", "type": "reverse of the reduction of the nitro group with hydrogen", "heat_of_reaction_ev": 4.737, "gibbs_energy_of_reaction_ev": 4.608}
{"reaction": "O=C(CSSCc1ccc([N+](=O)[O-])cc1)OCCl + Cl ⇌ COC(=O)CSSCc1ccc([N+](=O)[O-])cc1 + ClCl", "type": "reverse of the chlorination of a saturated carbon", "heat_of_reaction_ev": 1.208, "gibbs_energy_of_reaction_ev": 1.162}
{"reaction": "CSCNCCC(C)(C)C ⇌ CSCN=CCC(C)(C)C + [H][H]", "type": "reverse of the hydrogenation of the C=N bond", "heat_of_reaction_ev": 0.839, "gibbs_energy_of_reaction_ev": 0.471}
{"reaction": "C=NCSC + CCC(C)(C)C ⇌ CSCN=CCC(C)(C)C + C", "type": "reverse of the exchange of groups with methane", "heat_of_reaction_ev": -0.412, "gibbs_energy_of_reaction_ev": -0.306}
{"reaction": "CS(=O)CN=CCC(C)(C)C + O ⇌ CSCN=CCC(C)(C)C + OO", "type": "reverse of the oxidation of the sulfur atom with hydrogen peroxide", "heat_of_reaction_ev": 2.369, "gibbs_energy_of_reaction_ev": 2.270}
{"reaction": "CC + CSCN=CCC(C)C ⇌ CSCN=CCC(C)(C)C + C", "type": "reverse of the exchange of groups with methane", "heat_of_reaction_ev": -0.212, "gibbs_energy_of_reaction_ev": -0.146}
{"reaction": "CSN1CCC([N+](=O)[O-])C(Cl)C1=O + Cl ⇌ CSN1CCC([N+](=O)[O-])CC1=O + ClCl", "type": "reverse of the chlorination of a saturated carbon", "heat_of_reaction_ev": 1.073, "gibbs_energy_of_reaction_ev": 1.046}
{"reaction": "O=C1CC([N+](=O)[O-])CCN1SCCl + Cl ⇌ CSN1CCC([N+](=O)[O-])CC1=O + ClCl", "type": "reverse of the chlorination of a saturated carbon", "heat_of_reaction_ev": 1.172, "gibbs_energy_of_reaction_ev": 1.137}
{"reaction": "CSN1CCC(N)CC1=O + 2 O ⇌ CSN1CCC([N+](=O)[O-])CC1=O + 3 [H][H]", "type": "reverse of the reduction of the nitro group with hydrogen", "heat_of_reaction_ev": 4.507, "gibbs_energy_of_reaction_ev": 4.382}
{"reaction": "Clc1ncnc2c1CN2 + Cl ⇌ c1ncc2c(n1)NC2 + ClCl", "type": "reverse of the chlorination of the aromatic ring", "heat_of_reaction_ev": 1.348, "gibbs_energy_of_reaction_ev": 1.330}
{"reaction": "ClC1Nc2ncncc21 + Cl ⇌ c1ncc2c(n1)NC2 + ClCl", "type": "reverse of the chlorination of a saturated carbon", "heat_of_reaction_ev": 1.234, "gibbs_energy_of_reaction_ev": 1.219}
{"reaction": "Clc1ncc2c(n1)NC2 + Cl ⇌ c1ncc2c(n1)NC2 + ClCl", "type": "reverse of the chlorination of the aromatic ring", "heat_of_reaction_ev": 1.295, "gibbs_energy_of_reaction_ev": 1.274}
{"reaction": "O=[N+]([O-])c1ncnc2c1CN2 + O ⇌ c1ncc2c(n1)NC2 + O[N+](=O)[O-]", "type": "reverse of the nitration of the aromatic ring with nitric acid", "heat_of_reaction_ev": 1.215, "gibbs_energy_of_reaction_ev": 1.165}
{"reaction": "COC(C)(O)c1ccnc(C)n1 ⇌ CC(=O)c1ccnc(C)n1 + CO", "type": "reverse of the addition of methanol to the carbonyl group", "heat_of_reaction_ev": 0.440, "gibbs_energy_of_reaction_ev": -0.151}
{"reaction": "Cc1nccc(C(C)O)n1 ⇌ CC(=O)c1ccnc(C)n1 + [H][H]", "type": "reverse of the hydrogenation of the C=O bond", "heat_of_reaction_ev": 0.680, "gibbs_energy_of_reaction_ev": 0.282}
{"reaction": "CC(=NO)c1ccnc(C)n1 + O ⇌ CC(=O)c1ccnc(C)n1 + NO", "type": "reverse of the oxime formation", "heat_of_reaction_ev": 0.525, "gibbs_energy_of_reaction_ev": 0.457}
{"reaction": "Cc1nccc(C(C)(O)C#N)n1 ⇌ CC(=O)c1ccnc(C)n1 + C#N", "type": "reverse of the addition of hydrogen cyanide to the carbonyl group", "heat_of_reaction_ev": 0.455, "gibbs_energy_of_reaction_ev": -0.058}
{"reaction": "COC(=O)c1ccc(Cl)c(CCC(=O)O)c1 + Cl ⇌ COC(=O)c1cccc(CCC(=O)O)c1 + ClCl", "type": "reverse of the chlorination of the aromatic ring", "heat_of_reaction_ev": 1.297, "gibbs_energy_of_reaction_ev": 1.270}
{"reaction": "COC(=O)c1cc(CCC(=O)O)ccc1Cl + Cl ⇌ COC(=O)c1cccc(CCC(=O)O)c1 + ClCl", "type": "reverse of the chlorination of the aromatic ring", "heat_of_reaction_ev": 1.046, "gibbs_energy_of_reaction_ev": 1.023}
{"reaction": "COC(=O)c1cc(CCC(=O)O)cc([N+](=O)[O-])c1 + O ⇌ COC(=O)c1cccc(CCC(=O)O)c1 + O[N+](=O)[O-]", "type": "reverse of the nitration of the aromatic ring with nitric acid", "heat_of_reaction_ev": 1.289, "gibbs_energy_of_reaction_ev": 1.224}
{"reaction": "COC(=O)c1ccc([N+](=O)[O-])c(CCC(=O)O)c1 + O ⇌ COC(=O)c1cccc(CCC(=O)O)c1 + O[N+](=O)[O-]", "type": "reverse of the nitration of the aromatic ring with nitric acid", "heat_of_reaction_ev": 1.170, "gibbs_energy_of_reaction_ev": 1.112}
{"reaction": "COCc1oncc1Cl + Cl ⇌ COCc1ccno1 + ClCl", "type": "reverse of the chlorination of the aromatic ring", "heat_of_reaction_ev": 1.068, "gibbs_energy_of_reaction_ev": 1.029}
{"reaction": "COC + Cc1ccno1 ⇌ COCc1ccno1 + C", "type": "reverse of the exchange of groups with methane", "heat_of_reaction_ev": -0.090, "gibbs_energy_of_reaction_ev": -0.031}
{"reaction": "COCc1cc(Cl)no1 + Cl ⇌ COCc1ccno1 + ClCl", "type": "reverse of the chlorination of the aromatic ring", "heat_of_reaction_ev": 1.144, "gibbs_energy_of_reaction_ev": 1.125}
{"reaction": "COC(Cl)c1ccno1 + Cl ⇌ COCc1ccno1 + ClCl", "type": "reverse of the chlorination of a saturated carbon", "heat_of_reaction_ev": 1.348, "gibbs_energy_of_reaction_ev": 1.307}